Bond dissociation enthalpy by substituent (computed, gas phase, 298.15 K, machine-learned potential, ±2 kJ/mol)

substituent	molecule	product	bond dissociation enthalpy (kJ/mol)
trimethylsilyl	C=CSC(C=C)[Si](C)(C)C	C=[C]C(SC=C)[Si](C)(C)C + [H]	444.9
isopropenyl	C=CSC(C=C)C(=C)C	C=[C]C(SC=C)C(=C)C + [H]	445.3
tert-butyl	C=CSC(C=C)C(C)(C)C	C=[C]C(SC=C)C(C)(C)C + [H]	447.2
dihydroxyboryl	C=CSC(C=C)B(O)O	C=[C]C(SC=C)B(O)O + [H]	447.2
4-methylphenyl	C=CSC(C=C)c1ccc(C)cc1	C=[C]C(SC=C)c1ccc(C)cc1 + [H]	448.3
bromo	C=CSC(Br)C=C	C=[C]C(Br)SC=C + [H]	448.4
silyl	C=CSC([SiH3])C=C	C=[C]C([SiH3])SC=C + [H]	448.4
phenyl	C=CSC(C=C)c1ccccc1	C=[C]C(SC=C)c1ccccc1 + [H]	448.6
4-pyridyl	C=CSC(C=C)c1ccncc1	C=[C]C(SC=C)c1ccncc1 + [H]	448.8
4-cyanophenyl	C=CSC(C=C)c1ccc(C#N)cc1	C=[C]C(SC=C)c1ccc(C#N)cc1 + [H]	448.8
2-thienyl	C=CSC(C=C)c1cccs1	C=[C]C(SC=C)c1cccs1 + [H]	449.1
4-aminophenyl	C=CSC(C=C)c1ccc(N)cc1	C=[C]C(SC=C)c1ccc(N)cc1 + [H]	449.1
4-(trifluoromethyl)phenyl	C=CSC(C=C)c1ccc(C(F)(F)F)cc1	C=[C]C(SC=C)c1ccc(C(F)(F)F)cc1 + [H]	449.8
formyl	C=CSC(C=C)C=O	C=[C]C(C=O)SC=C + [H]	451.3
isopropyl	C=CSC(C=C)C(C)C	C=[C]C(SC=C)C(C)C + [H]	451.3
dimethylphosphino	C=CSC(C=C)P(C)C	C=[C]C(SC=C)P(C)C + [H]	451.3
dimethylamino	C=CSC(C=C)N(C)C	C=[C]C(SC=C)N(C)C + [H]	451.4
benzyl	C=CSC(C=C)Cc1ccccc1	C=[C]C(Cc1ccccc1)SC=C + [H]	452.2
methoxycarbonyl	C=CSC(C=C)C(=O)OC	C=[C]C(SC=C)C(=O)OC + [H]	452.3
2-furyl	C=CSC(C=C)c1ccco1	C=[C]C(SC=C)c1ccco1 + [H]	452.4
aminomethyl	C=CSC(C=C)CN	C=[C]C(CN)SC=C + [H]	453.9
difluoromethyl	C=CSC(C=C)C(F)F	C=[C]C(SC=C)C(F)F + [H]	454.2
methylthio	C=CSC(C=C)SC	C=[C]C(SC)SC=C + [H]	454.9
carbamoyl	C=CSC(C=C)C(N)=O	C=[C]C(SC=C)C(N)=O + [H]	455.1
chloro	C=CSC(Cl)C=C	C=[C]C(Cl)SC=C + [H]	455.1
2-hydroxyethyl	C=CSC(C=C)CCO	C=[C]C(CCO)SC=C + [H]	455.2
methoxymethyl	C=CSC(C=C)COC	C=[C]C(COC)SC=C + [H]	455.7
fluoromethyl	C=CSC(C=C)CF	C=[C]C(CF)SC=C + [H]	456.0
2-oxopropyl	C=CSC(C=C)CC(C)=O	C=[C]C(CC(C)=O)SC=C + [H]	456.3
methylsulfonyl	C=CSC(C=C)S(C)(=O)=O	C=[C]C(SC=C)S(C)(=O)=O + [H]	457.0
chloromethyl	C=CSC(C=C)CCl	C=[C]C(CCl)SC=C + [H]	457.2
ethyl	C=CSC(C=C)CC	C=[C]C(CC)SC=C + [H]	457.4
nitro	C=CSC(C=C)[N+](=O)[O-]	C=[C]C(SC=C)[N+](=O)[O-] + [H]	457.4
propargyl	C#CCC(C=C)SC=C	C#CCC([C]=C)SC=C + [H]	457.5
acetamido	C=CSC(C=C)NC(C)=O	C=[C]C(NC(C)=O)SC=C + [H]	457.6
fluoro	C=CSC(F)C=C	C=[C]C(F)SC=C + [H]	458.1
trifluoromethoxy	C=CSC(C=C)OC(F)(F)F	C=[C]C(OC(F)(F)F)SC=C + [H]	459.2
cyano	C=CSC(C#N)C=C	C=[C]C(C#N)SC=C + [H]	460.5
acetoxy	C=CSC(C=C)OC(C)=O	C=[C]C(OC(C)=O)SC=C + [H]	461.3
phenoxy	C=CSC(C=C)Oc1ccccc1	C=[C]C(Oc1ccccc1)SC=C + [H]	464.1

substituent	molecule	product	bond dissociation enthalpy (kJ/mol)
vinyl	C=CCNS(=O)(=O)CS	[CH2]C=C + [NH]S(=O)(=O)CS	315.3
ethynyl	C#CCNS(=O)(=O)CS	C#C[CH2] + [NH]S(=O)(=O)CS	325.9
phenyl	O=S(=O)(CS)NCc1ccccc1	[NH]S(=O)(=O)CS + [CH2]c1ccccc1	333.5
cyano	N#CCNS(=O)(=O)CS	[CH2]C#N + [NH]S(=O)(=O)CS	334.1
formyl	O=CCNS(=O)(=O)CS	[CH2]C=O + [NH]S(=O)(=O)CS	347.4
methylthio	CSCNS(=O)(=O)CS	[CH2]SC + [NH]S(=O)(=O)CS	348.9
mercapto	O=S(=O)(CS)NCS	[NH]S(=O)(=O)CS + [CH2]S	352.0
acetyl	CC(=O)CNS(=O)(=O)CS	[CH2]C(C)=O + [NH]S(=O)(=O)CS	356.9
carboxy	O=C(O)CNS(=O)(=O)CS	[CH2]C(=O)O + [NH]S(=O)(=O)CS	359.8
methoxycarbonyl	COC(=O)CNS(=O)(=O)CS	[CH2]C(=O)OC + [NH]S(=O)(=O)CS	362.0
dimethylamino	CN(C)CNS(=O)(=O)CS	[CH2]N(C)C + [NH]S(=O)(=O)CS	362.5
amino	NCNS(=O)(=O)CS	[CH2]N + [NH]S(=O)(=O)CS	364.2
carbamoyl	NC(=O)CNS(=O)(=O)CS	[CH2]C(N)=O + [NH]S(=O)(=O)CS	364.7
acetamido	CC(=O)NCNS(=O)(=O)CS	[CH2]NC(C)=O + [NH]S(=O)(=O)CS	367.5
cyclopropyl	O=S(=O)(CS)NCC1CC1	[NH]S(=O)(=O)CS + [CH2]C1CC1	371.1
H	CNS(=O)(=O)CS	[CH3] + [NH]S(=O)(=O)CS	374.3
chloro	O=S(=O)(CS)NCCl	[NH]S(=O)(=O)CS + [CH2]Cl	378.4
methyl	CCNS(=O)(=O)CS	[CH2]C + [NH]S(=O)(=O)CS	378.6
nitro	O=[N+]([O-])CNS(=O)(=O)CS	[CH2][N+](=O)[O-] + [NH]S(=O)(=O)CS	379.0
trifluoromethyl	O=S(=O)(CS)NCC(F)(F)F	[NH]S(=O)(=O)CS + [CH2]C(F)(F)F	380.0
ethyl	CCCNS(=O)(=O)CS	[CH2]CC + [NH]S(=O)(=O)CS	380.4
bromo	O=S(=O)(CS)NCBr	[NH]S(=O)(=O)CS + [CH2]Br	382.6
isopropyl	CC(C)CNS(=O)(=O)CS	[CH2]C(C)C + [NH]S(=O)(=O)CS	382.9
methoxy	COCNS(=O)(=O)CS	[CH2]OC + [NH]S(=O)(=O)CS	384.2
methylsulfonyl	CS(=O)(=O)CNS(=O)(=O)CS	[CH2]S(C)(=O)=O + [NH]S(=O)(=O)CS	385.0
hydroxymethyl	O=S(=O)(CS)NCCO	[NH]S(=O)(=O)CS + [CH2]CO	385.0
tert-butyl	CC(C)(C)CNS(=O)(=O)CS	[CH2]C(C)(C)C + [NH]S(=O)(=O)CS	386.0
benzyl	O=S(=O)(CS)NCCc1ccccc1	[NH]S(=O)(=O)CS + [CH2]Cc1ccccc1	387.1
acetoxy	CC(=O)OCNS(=O)(=O)CS	[CH2]OC(C)=O + [NH]S(=O)(=O)CS	388.4
hydroxy	O=S(=O)(CS)NCO	[NH]S(=O)(=O)CS + [CH2]O	388.6
aminomethyl	NCCNS(=O)(=O)CS	[CH2]CN + [NH]S(=O)(=O)CS	389.5
fluoro	O=S(=O)(CS)NCF	[NH]S(=O)(=O)CS + [CH2]F	402.5